## Bonds broken and formed, computed (gas phase, 298.15 K, bond dissociation enthalpies in kJ/mol, ±2 kJ/mol)

C=C(C)C1=CC(C(N)=O)C1 + hydrogen fluoride (F) -> NC(=O)C1C=C(F)C1 + propene (C=CC); broken C-C in C=C(C)C1=CC(C(N)=O)C1 490, F-H in hydrogen fluoride (F) 570; formed C-F in NC(=O)C1C=C(F)C1 533, C-H in propene (C=CC) 450; ΔH 1060 - 983 = 77 kJ/mol